**Vibrations (calculated, isolated molecules, harmonic)**

O=C(O)CC(=S)Cc1cccs1, C8H8O2S2

Vibrational wavenumbers, cm⁻¹: 23, 40, 49, 58, 96, 168, 255, 278, 327, 356, 402, 472, 505, 538, 576, 621, 647, 658, 702, 715, 762, 778, 852, 869, 894, 919, 935, 951, 1058, 1096, 1131, 1148, 1170, 1202, 1234, 1265, 1287, 1308, 1367, 1395, 1413, 1445, 1461, 1480, 1578, 1813, 3046, 3059, 3119, 3123, 3208, 3224, 3255, 3768
Zero-point energy: 383 kJ/mol
Entropy at 298.15 K (vibrations below 60 cm^-1 counted as 60): 460.1 J/(mol K)
Rotational constants (GHz): 0.910, 0.574, 0.407

O=C(O)CC(=S)c1ccc(Cl)cc1, C9H7ClO2S

Vibrational wavenumbers, cm⁻¹: 27, 38, 62, 78, 127, 169, 255, 273, 311, 364, 404, 413, 455, 473, 527, 565, 615, 638, 640, 718, 732, 790, 841, 852, 891, 911, 978, 997, 1028, 1040, 1122, 1130, 1152, 1196, 1210, 1229, 1303, 1304, 1328, 1345, 1386, 1436, 1470, 1528, 1608, 1634, 1814, 3078, 3135, 3202, 3205, 3216, 3219, 3769
Zero-point energy: 372 kJ/mol
Entropy at 298.15 K (vibrations below 60 cm^-1 counted as 60): 463.4 J/(mol K)
Rotational constants (GHz): 1.027, 0.348, 0.280

O=C(O)CC(=S)c1ccco1, C7H6O3S

Vibrational wavenumbers, cm⁻¹: 34, 53, 70, 114, 184, 206, 308, 352, 433, 506, 514, 600, 603, 646, 659, 722, 767, 849, 885, 890, 899, 906, 943, 1024, 1062, 1110, 1155, 1182, 1196, 1228, 1265, 1312, 1365, 1400, 1428, 1454, 1498, 1602, 1823, 3070, 3131, 3263, 3276, 3290, 3770
Zero-point energy: 317 kJ/mol
Entropy at 298.15 K (vibrations below 60 cm^-1 counted as 60): 421.8 J/(mol K)
Rotational constants (GHz): 1.251, 0.839, 0.562

O=C(O)CCC(=S)C(F)(F)F, C5H5F3O2S

Vibrational wavenumbers, cm⁻¹: 31, 36, 44, 91, 116, 182, 230, 261, 300, 390, 439, 520, 526, 547, 591, 640, 653, 702, 773, 793, 907, 967, 1060, 1086, 1162, 1171, 1193, 1222, 1282, 1307, 1309, 1347, 1375, 1428, 1471, 1495, 1819, 3063, 3082, 3109, 3141, 3770
Zero-point energy: 273 kJ/mol
Entropy at 298.15 K (vibrations below 60 cm^-1 counted as 60): 445.8 J/(mol K)
Rotational constants (GHz): 1.560, 0.496, 0.440

O=C(O)CCC(=S)c1ccccc1, C10H10O2S

Vibrational wavenumbers, cm⁻¹: 23, 25, 40, 85, 110, 169, 201, 234, 341, 399, 408, 424, 460, 526, 538, 616, 625, 644, 658, 698, 730, 782, 802, 859, 903, 944, 952, 998, 1014, 1016, 1048, 1062, 1080, 1106, 1154, 1174, 1180, 1206, 1215, 1274, 1288, 1318, 1332, 1354, 1367, 1424, 1472, 1482, 1501, 1529, 1623, 1642, 1816, 3055, 3075, 3103, 3137, 3185, 3193, 3202, 3208, 3213, 3772
Zero-point energy: 473 kJ/mol
Entropy at 298.15 K (vibrations below 60 cm^-1 counted as 60): 463.3 J/(mol K)
Rotational constants (GHz): 0.978, 0.421, 0.323

O=C(O)CCC(F)=S, C4H5FO2S

Vibrational wavenumbers, cm⁻¹: 34, 53, 83, 134, 223, 344, 437, 479, 528, 600, 632, 655, 790, 799, 912, 1017, 1067, 1144, 1164, 1216, 1264, 1300, 1330, 1387, 1435, 1471, 1485, 1820, 3064, 3072, 3111, 3156, 3772
Zero-point energy: 239 kJ/mol
Entropy at 298.15 K (vibrations below 60 cm^-1 counted as 60): 390.1 J/(mol K)
Rotational constants (GHz): 4.215, 0.695, 0.669